# Conformers of CC(C)CC(=O)CC(F)(F)F (computed, gas phase, atoms numbered as in the SMILES, hydrogens last, ±0.4 kJ/mol)

conformer	shape	energy above the lowest (kJ/mol)
1	C1-C2-C4-C5 -168°; C2-C4-C5-O6 12°; C4-C5-C7-C8 -51°; C5-C7-C8-F9 -50°	0.00
2	C1-C2-C4-C5 168°; C2-C4-C5-O6 -16°; C4-C5-C7-C8 -87°; C5-C7-C8-F9 -57°	0.31
3	C1-C2-C4-C5 -60°; C2-C4-C5-O6 114°; C4-C5-C7-C8 -52°; C5-C7-C8-F9 -49°	1.39
4	C1-C2-C4-C5 69°; C2-C4-C5-O6 14°; C4-C5-C7-C8 -173°; C5-C7-C8-F9 -63°	2.31
5	C1-C2-C4-C5 64°; C2-C4-C5-O6 -99°; C4-C5-C7-C8 89°; C5-C7-C8-F9 -61°	4.09